## Enthalpies of isomers of C13H26NPS, calculated (isolated molecules, 298.15 K, machine-learned potential, ±0.3 kcal/mol)

isomer	relative enthalpy (kcal/mol)
CP(C)[C@@H]1SC[C@H](C(C)(C)C)[C@@H]2CCN[C@@H]21	2.2
CP(C)[C@@H]1SC[C@@H](C(C)(C)C)[C@@H]2CCN[C@@H]21	2.9
CP(C)[C@@H]1SC[C@@H](C(C)(C)C)[C@H]2CCN[C@@H]21	7.0
CP(C)[C@@H]1SC[C@@H](C(C)(C)C)[C@@H]2CCN[C@H]21	0.0